**Calculated proton affinities (gas phase, 298.15 K, ±0.5 kcal/mol)**

CN(CC1CC1)C(=O)CCl

ion formed: atom, proton affinity (kcal/mol)
CN(CC1CC1)C(=[OH+])CCl: O, 217.3

CN(CC1CC1)C(=O)CO

CN(CC1CC1)C(=[OH+])CO: O, 219.8